## Geometry and vibrations (calculated, isolated molecules, Å, at the energy minimum)

### O=C(Nc1cnnc2nncnc12)[C@H]1CCN(CO)C1, C11H13N7O2

Harmonic vibrations (cm^-1): 36, 46, 73, 79, 111, 115, 127, 155, 181, 202, 230, 251, 274, 292, 374, 398, 420, 459, 476, 478, 493, 553, 581, 600, 623, 637, 670, 701, 736, 760, 778, 850, 860, 865, 878, 894, 904, 935, 946, 953, 970, 985, 995, 1002, 1050, 1059, 1098, 1104, 1127, 1146, 1153, 1176, 1193, 1200, 1244, 1254, 1261, 1276, 1287, 1316, 1320, 1321, 1347, 1352, 1356, 1362, 1390, 1418, 1421, 1456, 1503, 1509, 1515, 1528, 1537, 1542, 1558, 1607, 1628, 1772, 2970, 2972, 2996, 3042, 3078, 3099, 3115, 3125, 3136, 3207, 3260, 3322, 3700
Zero-point energy: 678.0 kJ/mol
Entropy at 298.15 K (vibrations below 60 cm^-1 counted as 60): 538.1 J/(mol K)
Rotational constants (GHz): 0.552, 0.271, 0.194

33
O=C(Nc1cnnc2nncnc12)[C@H]1CCN(CO)C1
H 3.29 -1.59 -0.91
O 2.85 0.20 -0.11
H -0.08 -0.06 -0.05
C -1.47 1.12 0.92
C -0.72 2.29 0.66
C -2.67 1.32 1.57
C -1.29 3.52 1.03
H 2.12 0.84 -0.12
H -1.56 -2.06 -1.57
H 1.27 -1.53 1.29
C 1.05 3.43 -0.11
C -1.37 -1.35 0.86
H 2.57 -0.44 -2.07
N -0.93 -0.08 0.52
H -3.31 0.49 1.84
C 2.53 -0.80 -1.03
H 1.61 -3.01 0.37
C -0.48 -2.45 0.30
C 0.60 -2.09 -1.87
H 0.43 -1.49 -2.75
O -2.36 -1.56 1.52
H 2.04 3.47 -0.56
H -0.74 -3.35 0.86
N 1.19 -1.29 -0.80
N -2.49 3.64 1.65
N 0.50 2.25 0.07
C -0.70 -2.62 -1.23
H -0.87 -3.67 -1.48
H 1.26 -2.93 -2.14
C 1.00 -2.10 0.40
N -0.64 4.69 0.80
N 0.53 4.65 0.22
N -3.15 2.55 1.92

### CC(=O)O[C@H](Br)CBr, C4H6Br2O2

Harmonic vibrations (cm^-1): 42, 55, 91, 105, 130, 191, 210, 305, 423, 447, 589, 642, 652, 729, 827, 947, 998, 1052, 1072, 1137, 1186, 1235, 1250, 1286, 1385, 1414, 1473, 1480, 1486, 1831, 3068, 3120, 3144, 3154, 3186, 3198
Zero-point energy: 260.4 kJ/mol
Entropy at 298.15 K (vibrations below 60 cm^-1 counted as 60): 429.1 J/(mol K)
Rotational constants (GHz): 1.054, 0.549, 0.387

14
CC(=O)O[C@H](Br)CBr
O -1.95 0.68 -0.34
H -1.69 -2.06 1.02
C -1.30 -0.12 0.28
C 2.08 0.62 -0.64
O 0.04 -0.31 0.08
Br 0.45 -0.46 -2.65
C -1.79 -1.03 1.36
H -1.18 -0.91 2.25
C 0.62 0.47 -0.93
H 0.09 1.41 -1.06
H 2.58 1.13 -1.46
Br 2.33 1.72 0.94
H 2.55 -0.34 -0.44
H -2.83 -0.81 1.58

### COC(=O)[C@H]1CCNC[C@H]2S[C@H](CO)C[C@H]2C1, C12H21NO3S

Harmonic vibrations (cm^-1): 20, 45, 52, 81, 105, 127, 154, 159, 181, 197, 214, 239, 247, 271, 286, 308, 336, 360, 389, 408, 438, 456, 486, 524, 548, 589, 658, 693, 706, 724, 751, 800, 816, 844, 858, 885, 889, 950, 953, 972, 983, 1022, 1034, 1035, 1064, 1078, 1100, 1112, 1123, 1132, 1144, 1170, 1186, 1190, 1208, 1219, 1222, 1230, 1241, 1258, 1286, 1289, 1299, 1311, 1318, 1327, 1346, 1358, 1374, 1380, 1390, 1393, 1402, 1413, 1417, 1431, 1478, 1487, 1492, 1496, 1499, 1509, 1512, 1514, 1517, 1520, 1790, 2996, 3015, 3024, 3035, 3041, 3045, 3053, 3055, 3060, 3065, 3068, 3076, 3084, 3085, 3091, 3093, 3098, 3147, 3179, 3548, 3763
Zero-point energy: 871.1 kJ/mol
Entropy at 298.15 K (vibrations below 60 cm^-1 counted as 60): 552.5 J/(mol K)
Rotational constants (GHz): 0.644, 0.252, 0.211

38
COC(=O)[C@H]1CCNC[C@H]2S[C@H](CO)C[C@H]2C1
C -1.68 -0.89 -2.17
H 0.06 2.01 3.44
H -1.50 -2.42 -0.64
H -2.76 -2.46 -3.15
H 4.63 -1.66 -0.38
H 4.96 0.03 -0.85
S -1.70 0.93 -2.04
H -2.54 -1.01 -4.14
O 3.15 -1.82 1.75
C 2.62 -0.92 1.14
H -1.22 3.04 -0.28
H 5.20 -0.50 0.84
O 3.25 -0.22 0.18
C -1.10 -0.44 0.19
C 1.21 -0.44 1.35
C -1.86 -1.39 -0.74
H -2.92 -1.38 -0.50
H -4.02 -0.03 -2.58
N -0.83 2.41 1.64
C -0.10 1.48 2.49
H -0.74 0.63 2.73
C 1.26 0.96 1.98
H 0.81 0.08 -0.71
H 0.22 2.04 -0.20
C -1.62 0.96 -0.20
H -0.48 3.35 1.80
O -4.06 -0.98 -2.72
H -2.63 1.08 0.19
H 0.62 -1.61 -0.32
H -1.40 -0.65 1.22
C -0.79 2.16 0.20
H 1.94 0.90 2.83
C -2.76 -1.37 -3.13
C 4.60 -0.62 -0.06
H 0.79 -1.12 2.09
C 0.42 -0.60 0.05
H -0.70 -1.19 -2.57
H 1.70 1.67 1.28

### COC(=O)[C@H]1CCNC[C@H]2S[C@@H](CO)C[C@H]2C1, C12H21NO3S

Harmonic vibrations (cm^-1): 29, 33, 51, 79, 93, 128, 152, 156, 172, 198, 223, 246, 260, 272, 283, 312, 333, 359, 375, 438, 448, 463, 492, 499, 548, 566, 608, 669, 684, 695, 750, 787, 810, 842, 879, 885, 914, 947, 964, 980, 990, 999, 1036, 1041, 1066, 1074, 1091, 1117, 1139, 1160, 1164, 1179, 1185, 1185, 1206, 1217, 1218, 1228, 1236, 1252, 1266, 1274, 1291, 1310, 1327, 1341, 1351, 1365, 1372, 1384, 1386, 1396, 1400, 1418, 1427, 1431, 1478, 1479, 1490, 1492, 1494, 1496, 1506, 1509, 1514, 1522, 1788, 2978, 3000, 3014, 3016, 3029, 3040, 3057, 3061, 3065, 3070, 3074, 3079, 3084, 3087, 3093, 3100, 3101, 3147, 3178, 3591, 3750
Zero-point energy: 870.4 kJ/mol
Entropy at 298.15 K (vibrations below 60 cm^-1 counted as 60): 553.8 J/(mol K)
Rotational constants (GHz): 0.802, 0.221, 0.199

38
COC(=O)[C@H]1CCNC[C@H]2S[C@@H](CO)C[C@H]2C1
C 0.87 0.53 4.51
C 0.84 -0.46 -0.39
C 1.18 0.93 -5.02
H 2.01 1.58 -4.79
C -0.89 -1.26 -2.09
C 0.92 1.12 3.11
H -0.51 0.76 -1.56
C -1.84 -0.19 1.06
H -2.64 -2.25 -1.39
H 0.67 1.32 5.24
H 0.54 -1.44 -0.01
C 1.26 0.11 2.02
H -1.32 -2.32 -0.25
H -1.18 1.69 0.31
H 0.52 1.39 -5.75
C 0.65 0.57 0.71
C -1.83 -1.66 -0.96
H 1.15 1.50 0.41
H -0.91 -0.15 4.29
H 1.57 -0.02 -5.41
H 1.84 0.09 4.74
H 0.84 -0.86 2.30
H 2.34 -0.01 1.94
C 0.09 -0.15 -1.68
O -0.08 -0.51 4.62
H -3.40 -0.65 -0.15
H 1.63 1.95 3.10
C -0.81 0.95 1.02
S -0.72 1.79 2.64
O 0.37 0.69 -3.86
H -1.40 -1.07 1.55
O 2.20 -0.16 -2.88
C 1.03 0.12 -2.84
H -1.48 -0.91 -2.94
H 1.91 -0.55 -0.61
N -2.41 -0.52 -0.25
H -2.66 0.15 1.69
H -0.33 -2.14 -2.42

### COC(=O)[C@H]1CCNC[C@@H]2S[C@H](CO)C[C@H]2C1, C12H21NO3S

Harmonic vibrations (cm^-1): 24, 33, 49, 81, 107, 123, 146, 159, 188, 204, 220, 227, 242, 268, 302, 327, 338, 350, 366, 402, 432, 448, 469, 495, 523, 583, 610, 666, 682, 700, 781, 798, 801, 833, 853, 891, 910, 950, 967, 985, 994, 1021, 1033, 1058, 1064, 1088, 1101, 1111, 1139, 1140, 1155, 1182, 1185, 1190, 1193, 1206, 1221, 1226, 1242, 1247, 1265, 1291, 1298, 1314, 1327, 1344, 1348, 1359, 1380, 1386, 1397, 1400, 1404, 1405, 1424, 1426, 1478, 1490, 1490, 1491, 1496, 1506, 1506, 1508, 1510, 1513, 1783, 3006, 3008, 3019, 3026, 3029, 3033, 3038, 3045, 3062, 3067, 3072, 3076, 3077, 3082, 3093, 3095, 3097, 3150, 3182, 3564, 3787
Zero-point energy: 870.2 kJ/mol
Entropy at 298.15 K (vibrations below 60 cm^-1 counted as 60): 553.8 J/(mol K)
Rotational constants (GHz): 0.915, 0.210, 0.193

38
COC(=O)[C@H]1CCNC[C@@H]2S[C@H](CO)C[C@H]2C1
H 1.46 4.41 2.06
H 2.33 2.32 1.60
C 0.44 -1.38 -0.76
C -1.01 0.10 -2.36
S -0.64 2.91 1.80
O 2.06 4.05 2.72
H 1.49 -1.65 -0.66
H 1.03 0.88 0.48
C 0.18 0.48 1.04
H -1.52 -0.76 -2.79
H 0.58 -5.00 -3.21
H -1.89 0.95 1.29
H 1.43 0.08 2.78
H 0.34 2.29 3.90
H -1.17 -1.16 0.66
C -0.29 -2.61 -1.25
N -1.91 0.70 -1.39
C -1.01 1.41 0.83
O -1.45 -2.87 -1.01
H -0.87 0.81 -3.18
H 0.35 -1.64 1.35
H -1.02 -4.19 -3.21
H -0.30 0.14 3.10
C -0.10 -0.97 0.62
O 0.48 -3.36 -2.04
H -2.13 2.60 -0.55
C 0.38 -0.32 -1.88
C -0.17 -4.50 -2.61
H -0.53 -5.16 -1.82
C 2.00 2.64 2.59
C -1.38 1.80 -0.60
H -2.33 -0.01 -0.81
C 0.50 0.60 2.53
H -0.52 2.23 -1.10
H 0.93 -0.71 -2.74
H 0.94 0.56 -1.54
H 2.69 2.24 3.33
C 0.61 2.09 2.86

### C#CC/C=C/COC=C, C8H10O

Harmonic vibrations (cm^-1): 53, 61, 93, 153, 189, 225, 264, 279, 326, 327, 531, 604, 644, 653, 710, 718, 737, 832, 863, 952, 961, 991, 1002, 1002, 1055, 1062, 1105, 1241, 1251, 1273, 1290, 1334, 1357, 1366, 1421, 1453, 1474, 1510, 1680, 1739, 2178, 2998, 3031, 3034, 3065, 3165, 3183, 3188, 3208, 3277, 3464
Zero-point energy: 410.1 kJ/mol
Entropy at 298.15 K (vibrations below 60 cm^-1 counted as 60): 413.2 J/(mol K)
Rotational constants (GHz): 6.138, 0.593, 0.544

19
C#CC/C=C/COC=C
C -3.68 1.91 0.62
O 1.46 -0.95 -0.39
H -3.22 -1.08 -0.41
H 3.54 0.27 0.98
H 1.59 1.07 0.02
C -0.43 0.39 0.19
H -0.84 1.23 0.73
C 2.78 -1.24 -0.31
H 4.73 -0.98 0.33
C -3.25 0.96 0.01
C 1.04 0.18 0.36
H 3.00 -2.12 -0.91
H -2.93 -0.05 -1.79
H 1.28 0.03 1.41
C 3.72 -0.60 0.38
C -1.22 -0.38 -0.55
C -2.70 -0.18 -0.72
H -4.08 2.74 1.15
H -0.80 -1.22 -1.09